Heats of reaction (computed, isolated molecules, 298.15 K, machine-learned potential, ±0.8 kcal/mol):

| reaction | heat of reaction (kcal/mol) |
| --- | --- |
| CN(C)C1CN(S(C)(=O)=O)CCO1 + ClCl ⇌ CN(C)C1CN(S(C)(=O)=O)C(Cl)CO1 + Cl | -33.8 |
| CC(=O)OCC(=O)C=CCN(C)C + C ⇌ CC=CC(=O)COC(C)=O + CN(C)C | 2.6 |